## Enthalpies of homolysis (computed, isolated molecules, 298.15 K, some bonds left out, from a machine-learned potential, ±0.5 kcal/mol)

### NC(=O)C1COC(=O)C1Cl

bond: radicals formed, enthalpy of homolysis (kcal/mol)
- C-N: amino radical ([NH2]) + O=[C]C1COC(=O)C1Cl, 101.9
- C-C: N[C]=O + O=C1OC[CH]C1Cl, 85.0
- C-Cl: NC(=O)C1[CH]C(=O)OC1 + chlorine atom ([Cl]), 77.0
- N-H: [NH]C(=O)C1COC(=O)C1Cl + hydrogen atom ([H]), 113.7
- C-H: NC(=O)[C]1COC(=O)C1Cl + hydrogen atom ([H]), 93.0
- C-H: NC(=O)C1[CH]OC(=O)C1Cl + hydrogen atom ([H]), 99.2
- C-H: NC(=O)C1COC(=O)[C]1Cl + hydrogen atom ([H]), 91.4

### Sc1ccnc(Cl)n1

- C-S: sulfanyl radical ([SH]) + Clc1n[c]ccn1, 86.0
- C-Cl: Sc1ccn[c]n1 + chlorine atom ([Cl]), 93.4
- S-H: [S]c1ccnc(Cl)n1 + hydrogen atom ([H]), 90.0
- C-H: Sc1[c]cnc(Cl)n1 + hydrogen atom ([H]), 115.8
- C-H: Sc1c[c]nc(Cl)n1 + hydrogen atom ([H]), 108.1

### O=C(O)c1cc(O)nc([N+](=O)[O-])n1

- C-C: O=[C]O + O=[N+]([O-])c1n[c]cc(O)n1, 101.4
- C-O: O=C(O)c1c[c]nc([N+](=O)[O-])n1 + hydroxyl radical ([OH]), 119.2
- O-H: [O]C(=O)c1cc(O)nc([N+](=O)[O-])n1 + hydrogen atom ([H]), 114.1
- C-H: O=C(O)c1[c]c(O)nc([N+](=O)[O-])n1 + hydrogen atom ([H]), 119.9
- O-H: [O]c1cc(C(=O)O)nc([N+](=O)[O-])n1 + hydrogen atom ([H]), 108.2
- C-N: O=C(O)c1cc(O)n[c]n1 + O=[N+][O-], 63.2

### OB(O)Nc1ncc[nH]1

- B-O: hydroxyl radical ([OH]) + O[B]Nc1ncc[nH]1, 144.5
- B-N: O[B]O + [NH]c1ncc[nH]1, 108.2
- C-N: [NH]B(O)O + [c]1ncc[nH]1, 121.2
- O-H: [O]B(O)Nc1ncc[nH]1 + hydrogen atom ([H]), 106.1
- N-H: OB(O)[N]c1ncc[nH]1 + hydrogen atom ([H]), 98.3
- C-H: OB(O)Nc1n[c]c[nH]1 + hydrogen atom ([H]), 117.7
- C-H: OB(O)Nc1nc[c][nH]1 + hydrogen atom ([H]), 120.4
- N-H: OB(O)NC1=NC=C[N]1 + hydrogen atom ([H]), 88.5

### NCc1cnc(C(N)=O)nc1

- C-N: amino radical ([NH2]) + [CH2]c1cnc(C(N)=O)nc1, 73.4
- C-C: [CH2]N + NC(=O)c1nc[c]cn1, 97.9
- C-C: NCc1cn[c]nc1 + N[C]=O, 96.7
- C-N: NCc1cnc([C]=O)nc1 + amino radical ([NH2]), 102.1
- N-H: [NH]Cc1cnc(C(N)=O)nc1 + hydrogen atom ([H]), 100.5
- C-H: N[CH]c1cnc(C(N)=O)nc1 + hydrogen atom ([H]), 78.9
- C-H: NCc1[c]nc(C(N)=O)nc1 + hydrogen atom ([H]), 106.0
- N-H: [NH]C(=O)c1ncc(CN)cn1 + hydrogen atom ([H]), 115.3

### Cc1cc(Cc2ccccc2)n[nH]1

- C-C: methyl radical ([CH3]) + [c]1cc(Cc2ccccc2)n[nH]1, 110.9
- C-C: Cc1c[c]n[nH]1 + benzyl radical ([CH2]c1ccccc1), 96.5
- C-C: [CH2]c1cc(C)[nH]n1 + phenyl radical ([c]1ccccc1), 92.7
- C-H: [CH2]c1cc(Cc2ccccc2)n[nH]1 + hydrogen atom ([H]), 89.7
- C-H: Cc1[c]c(Cc2ccccc2)n[nH]1 + hydrogen atom ([H]), 120.5
- C-H: Cc1cc([CH]c2ccccc2)n[nH]1 + hydrogen atom ([H]), 83.1
- C-H: Cc1cc(Cc2[c]cccc2)n[nH]1 + hydrogen atom ([H]), 112.5
- C-H: Cc1cc(Cc2c[c]ccc2)n[nH]1 + hydrogen atom ([H]), 112.3
- C-H: Cc1cc(Cc2cc[c]cc2)n[nH]1 + hydrogen atom ([H]), 112.8
- N-H: CC1=CC(Cc2ccccc2)=N[N]1 + hydrogen atom ([H]), 103.0

### COC(=O)c1ccc2cc(C#N)oc2c1

- C-O: methyl radical ([CH3]) + N#Cc1cc2ccc(C([O])=O)cc2o1, 88.5
- C-O: methoxy radical (C[O]) + N#Cc1cc2ccc([C]=O)cc2o1, 101.1
- C-C: CO[C]=O + N#Cc1cc2cc[c]cc2o1, 108.0
- C-C: COC(=O)c1ccc2c[c]oc2c1 + [C]#N, 136.9
- C-H: [CH2]OC(=O)c1ccc2cc(C#N)oc2c1 + hydrogen atom ([H]), 99.4
- C-H: COC(=O)c1[c]cc2cc(C#N)oc2c1 + hydrogen atom ([H]), 114.6
- C-H: COC(=O)c1c[c]c2cc(C#N)oc2c1 + hydrogen atom ([H]), 114.2
- C-H: COC(=O)c1ccc2[c]c(C#N)oc2c1 + hydrogen atom ([H]), 121.3
- C-H: COC(=O)c1[c]c2oc(C#N)cc2cc1 + hydrogen atom ([H]), 116.6

### COC(CC#N)OC

- C-O: methyl radical ([CH3]) + COC([O])CC#N, 84.4
- C-O: methoxy radical (C[O]) + CO[CH]CC#N, 88.6
- C-C: CO[CH]OC + [CH2]C#N, 81.2
- C-C: [CH2]C(OC)OC + [C]#N, 120.7
- C-H: [CH2]OC(CC#N)OC + hydrogen atom ([H]), 96.7
- C-H: CO[C](CC#N)OC + hydrogen atom ([H]), 96.3
- C-H: COC([CH]C#N)OC + hydrogen atom ([H]), 94.5